## Enthalpies of isomers of C10H7F3O3S, calculated (gas phase, 298.15 K, machine-learned potential, ±0.7 kcal/mol)

| isomer | enthalpy above the lowest of these (kcal/mol) |
| --- | --- |
| CS(=O)(=O)c1ccc2cc(C(F)(F)F)oc2c1 | 0.0 |
| CS(=O)(=O)c1cc2ccc(C(F)(F)F)cc2o1 | 1.7 |